Enthalpies of isomers, calculated (isolated molecules, 298.15 K, ±0.01 eV)

**C15H23NO4S**

| isomer | ΔH relative to the lowest isomer listed (eV) |
| --- | --- |
| C#C[C@]1(OC)CS[C@H](OC2CCC2)N[C@H](C(=O)OCC)C1 | 0.000 |
| C#C[C@]1(OC)CS[C@@H](OC2CCC2)N[C@H](C(=O)OCC)C1 | 0.015 |
| C#C[C@]1(OC)CS[C@H](OC2CCC2)N[C@@H](C(=O)OCC)C1 | 0.036 |
| C#C[C@]1(OC)CS[C@@H](OC2CCC2)N[C@@H](C(=O)OCC)C1 | 0.089 |

**C11H21OP**

| isomer | ΔH relative to the lowest isomer listed (eV) |
| --- | --- |
| C=C[C@H](COC)C[C@H](C=C)P(C)C | 0.000 |
| C=C[C@H](COC)C[C@@H](C=C)P(C)C | 0.011 |

**C7H9FS**

| isomer | ΔH relative to the lowest isomer listed (eV) |
| --- | --- |
| FC/C=C/C=C/C=C/S | 0.000 |
| FC/C=C/C=C/C=C\S | 0.005 |
| FC/C=C/C=C\C=C\S | 0.061 |
| FC/C=C/C=C\C=C/S | 0.073 |